Calculated electron affinities of radicals (gas phase, 298.15 K, machine-learned potential, ±2 kJ/mol)

| radical | anion | electron affinity (kJ/mol) |
| --- | --- | --- |
| [CH2]C(=O)C1CCCC(C=C)O1 | C=CC1CCCC(C([CH2-])=O)O1 | 190 |